Conformers, calculated (gas phase, atoms numbered as in the SMILES, hydrogens last, machine-learned potential, ±0.004 eV):

CC[C@H]1CCC[C@H](C)O1

conformer: shape, energy above the lowest (eV)
1: C1-C2-C3-C4 -178°; C2 on C3 axial; C8 on C7 equatorial, 0.000
2: C1-C2-C3-C4 173°, 0.135
3: C1-C2-C3-C4 61°, 0.158
4: C1-C2-C3-C4 60°, 0.160
5: C1-C2-C3-C4 69°, 0.185

CC[C@H]1CCC[C@@H](C)O1

1: C1-C2-C3-C4 177°; C2 on C3 equatorial; C8 on C7 equatorial, 0.000
2: C1-C2-C3-C4 63°; C2 on C3 equatorial; C8 on C7 equatorial, 0.025
3: C1-C2-C3-C4 -63°; C2 on C3 equatorial; C8 on C7 equatorial, 0.039
4: C1-C2-C3-C4 -178°, 0.248
5: C1-C2-C3-C4 74°, 0.268